**Isomers, computed (isolated molecules, 298.15 K)**

**C8H13FO2 (±0.9 kJ/mol)**

isomer	enthalpy above the lowest of these (kJ/mol)
CC(C)COC(=O)/C=C/CF	0
CC(C)COC(=O)/C=C\CF	3

**C8H16NO2P (±2 kJ/mol)**

isomer	enthalpy above the lowest of these (kJ/mol)
CN(C)C(=O)CCC(=O)P(C)C	0
CN(C)COC(=O)/C=C/P(C)C	71

**C11H19N7OS (±1.3 kJ/mol)**

isomer	enthalpy above the lowest of these (kJ/mol)
O=C(Nc1nnn[nH]1)N[C@H]1C[C@@H]2CCCS[C@H]2CCN1	0
O=C(Nc1nnn[nH]1)N[C@H]1C[C@H]2CCCS[C@H]2CCN1	3
O=C(Nc1nnn[nH]1)N[C@H]1C[C@@H]2CCCS[C@@H]2CCN1	5
O=C(Nc1nnn[nH]1)N[C@H]1C[C@H]2CCCS[C@@H]2CCN1	5

**C7H11ClOS (±0.8 kJ/mol)**

isomer	enthalpy above the lowest of these (kJ/mol)
CS[C@H]1C[C@H](Cl)CCC1=O	0
CS[C@H]1C[C@@H](Cl)CCC1=O	7

**C5H8OS (±1.4 kJ/mol)**

isomer	enthalpy above the lowest of these (kJ/mol)
C/C=C/C(=O)CS	0
C=C/C=C/[S@](C)=O	120
CSCC#CCO	145
COCC#CCS	183

**C13H20N2O3 (±1.2 kJ/mol)**

isomer	enthalpy above the lowest of these (kJ/mol)
C=C[C@H](C)O[C@@](O)(c1ncccn1)C(C)(C)OC	0
C=C[C@H](C)O[C@](O)(c1ncccn1)C(C)(C)OC	6